# Computed bond dissociation enthalpies (gas phase, 298.15 K, machine-learned potential, ±0.6 kcal/mol)

## CC(C)c1cccc(NCS)c1

bond	radicals formed	bond dissociation enthalpy (kcal/mol)
C-S	[CH2]Nc1cccc(C(C)C)c1 + [SH]	67.2
C-N	CC(C)c1cccc([NH])c1 + [CH2]S	68.0
C-C	[CH3] + C[CH]c1cccc(NCS)c1	76.7
C-H	C[C](C)c1cccc(NCS)c1 + [H]	87.1
S-H	CC(C)c1cccc(NC[S])c1 + [H]	87.7
C-H	CC(C)c1cccc(N[CH]S)c1 + [H]	89.0
N-H	CC(C)c1cccc([N]CS)c1 + [H]	89.4
C-C	C[CH]C + SCNc1c[c]ccc1	100.7
C-N	CC(C)c1c[c]ccc1 + [NH]CS	100.8
C-H	[CH2]C(C)c1cccc(NCS)c1 + [H]	101.5
C-H	CC(C)c1[c]c(NCS)ccc1 + [H]	111.1
C-H	CC(C)c1c[c]cc(NCS)c1 + [H]	112.3
C-H	CC(C)c1cc[c]c(NCS)c1 + [H]	112.3
C-H	CC(C)c1[c]ccc(NCS)c1 + [H]	113.0

## CC(C)c1cccc(NC[N+](=O)[O-])c1

bond	radicals formed	bond dissociation enthalpy (kcal/mol)
C-N	[CH2]Nc1cccc(C(C)C)c1 + O=[N+][O-]	55.3
C-N	CC(C)c1cccc([NH])c1 + [CH2][N+](=O)[O-]	76.2
C-C	[CH3] + C[CH]c1cccc(NC[N+](=O)[O-])c1	76.5
C-H	CC(C)c1cccc(N[CH][N+](=O)[O-])c1 + [H]	82.7
C-H	C[C](C)c1cccc(NC[N+](=O)[O-])c1 + [H]	86.8
N-H	CC(C)c1cccc([N]C[N+](=O)[O-])c1 + [H]	92.8
C-C	C[CH]C + O=[N+]([O-])CNc1c[c]ccc1	101.4
C-H	[CH2]C(C)c1cccc(NC[N+](=O)[O-])c1 + [H]	101.5
C-N	CC(C)c1c[c]ccc1 + [NH]C[N+](=O)[O-]	102.0
C-H	CC(C)c1[c]c(NC[N+](=O)[O-])ccc1 + [H]	111.7
C-H	CC(C)c1c[c]cc(NC[N+](=O)[O-])c1 + [H]	112.6
C-H	CC(C)c1cc[c]c(NC[N+](=O)[O-])c1 + [H]	113.0
C-H	CC(C)c1[c]ccc(NC[N+](=O)[O-])c1 + [H]	113.4

## CCCNc1cccc(Br)c1

bond	radicals formed	bond dissociation enthalpy (kcal/mol)
C-N	[CH2]CC + [NH]c1cccc(Br)c1	74.4
C-C	[CH2]C + [CH2]Nc1cccc(Br)c1	80.6
C-Br	CCCNc1c[c]ccc1 + [Br]	82.4
N-H	CCC[N]c1cccc(Br)c1 + [H]	88.8
C-C	[CH3] + [CH2]CNc1cccc(Br)c1	90.0
C-H	CC[CH]Nc1cccc(Br)c1 + [H]	91.3
C-H	C[CH]CNc1cccc(Br)c1 + [H]	99.1
C-N	CCC[NH] + Brc1c[c]ccc1	101.0
C-H	[CH2]CCNc1cccc(Br)c1 + [H]	101.0
C-H	CCCNc1c[c]cc(Br)c1 + [H]	112.4
C-H	CCCNc1[c]ccc(Br)c1 + [H]	113.3
C-H	CCCNc1[c]c(Br)ccc1 + [H]	113.8
C-H	CCCNc1cc[c]c(Br)c1 + [H]	115.1

## CCCNc1cccc(C#N)c1

bond	radicals formed	bond dissociation enthalpy (kcal/mol)
C-N	[CH2]CC + N#Cc1cccc([NH])c1	75.7
C-C	[CH2]C + [CH2]Nc1cccc(C#N)c1	80.9
N-H	CCC[N]c1cccc(C#N)c1 + [H]	89.9
C-C	[CH3] + [CH2]CNc1cccc(C#N)c1	90.1
C-H	CC[CH]Nc1cccc(C#N)c1 + [H]	91.5
C-H	C[CH]CNc1cccc(C#N)c1 + [H]	99.1
C-H	[CH2]CCNc1cccc(C#N)c1 + [H]	100.9
C-N	CCC[NH] + N#Cc1c[c]ccc1	102.0
C-H	CCCNc1c[c]cc(C#N)c1 + [H]	113.1
C-H	CCCNc1[c]ccc(C#N)c1 + [H]	113.3
C-H	CCCNc1[c]c(C#N)ccc1 + [H]	114.4
C-H	CCCNc1cc[c]c(C#N)c1 + [H]	115.5
C-C	CCCNc1c[c]ccc1 + [C]#N	134.4

## CCCNc1cccc(C(=O)O)c1

bond	radicals formed	bond dissociation enthalpy (kcal/mol)
C-N	[CH2]CC + [NH]c1cccc(C(=O)O)c1	74.6
C-C	[CH2]C + [CH2]Nc1cccc(C(=O)O)c1	80.5
N-H	CCC[N]c1cccc(C(=O)O)c1 + [H]	89.1
C-C	[CH3] + [CH2]CNc1cccc(C(=O)O)c1	89.9
C-H	CC[CH]Nc1cccc(C(=O)O)c1 + [H]	91.4
C-H	C[CH]CNc1cccc(C(=O)O)c1 + [H]	99.0
C-H	[CH2]CCNc1cccc(C(=O)O)c1 + [H]	101.1
C-N	CCC[NH] + O=C(O)c1c[c]ccc1	101.2
C-C	CCCNc1c[c]ccc1 + O=[C]O	107.1
O-H	CCCNc1cccc(C([O])=O)c1 + [H]	109.0
C-O	CCCNc1cccc([C]=O)c1 + [OH]	109.3
C-H	CCCNc1c[c]cc(C(=O)O)c1 + [H]	112.7
C-H	CCCNc1[c]ccc(C(=O)O)c1 + [H]	112.9
C-H	CCCNc1[c]c(C(=O)O)ccc1 + [H]	114.0
C-H	CCCNc1cc[c]c(C(=O)O)c1 + [H]	114.8

## CCCNc1cccc(C(=O)OC)c1

bond	radicals formed	bond dissociation enthalpy (kcal/mol)
C-N	[CH2]CC + COC(=O)c1cccc([NH])c1	74.3
C-C	[CH2]C + [CH2]Nc1cccc(C(=O)OC)c1	80.3
C-O	CCCNc1cccc(C([O])=O)c1 + [CH3]	87.0
N-H	CCC[N]c1cccc(C(=O)OC)c1 + [H]	88.9
C-C	[CH3] + [CH2]CNc1cccc(C(=O)OC)c1	89.9
C-H	CC[CH]Nc1cccc(C(=O)OC)c1 + [H]	91.4
C-H	[CH2]OC(=O)c1cccc(NCCC)c1 + [H]	99.0
C-H	C[CH]CNc1cccc(C(=O)OC)c1 + [H]	99.0
C-O	CCCNc1cccc([C]=O)c1 + C[O]	100.1
C-H	[CH2]CCNc1cccc(C(=O)OC)c1 + [H]	100.8
C-N	CCC[NH] + COC(=O)c1c[c]ccc1	101.0
C-C	CCCNc1c[c]ccc1 + CO[C]=O	107.9
C-H	CCCNc1c[c]cc(C(=O)OC)c1 + [H]	112.6
C-H	CCCNc1[c]ccc(C(=O)OC)c1 + [H]	112.7
C-H	CCCNc1[c]c(C(=O)OC)ccc1 + [H]	113.7
C-H	CCCNc1cc[c]c(C(=O)OC)c1 + [H]	114.7

## CCCNc1cccc(C)c1

bond	radicals formed	bond dissociation enthalpy (kcal/mol)
C-N	[CH2]CC + Cc1cccc([NH])c1	72.7
C-C	[CH2]C + [CH2]Nc1cccc(C)c1	80.1
N-H	CCC[N]c1cccc(C)c1 + [H]	87.7
C-H	[CH2]c1cccc(NCCC)c1 + [H]	89.4
C-C	[CH3] + [CH2]CNc1cccc(C)c1	89.9
C-H	CC[CH]Nc1cccc(C)c1 + [H]	90.9
C-H	C[CH]CNc1cccc(C)c1 + [H]	99.0
C-N	CCC[NH] + Cc1c[c]ccc1	100.0
C-H	[CH2]CCNc1cccc(C)c1 + [H]	100.8
C-C	CCCNc1c[c]ccc1 + [CH3]	102.7
C-H	CCCNc1c[c]cc(C)c1 + [H]	112.1
C-H	CCCNc1[c]c(C)ccc1 + [H]	112.4
C-H	CCCNc1[c]ccc(C)c1 + [H]	112.8
C-H	CCCNc1cc[c]c(C)c1 + [H]	113.6

## CCCNc1cccc(C2CC2)c1

bond	radicals formed	bond dissociation enthalpy (kcal/mol)
C-N	[CH2]CC + [NH]c1cccc(C2CC2)c1	72.7
C-C	[CH2]C + [CH2]Nc1cccc(C2CC2)c1	79.8
N-H	CCC[N]c1cccc(C2CC2)c1 + [H]	87.7
C-C	[CH3] + [CH2]CNc1cccc(C2CC2)c1	89.6
C-H	CC[CH]Nc1cccc(C2CC2)c1 + [H]	90.9
C-H	CCCNc1cccc([C]2CC2)c1 + [H]	97.4
C-H	C[CH]CNc1cccc(C2CC2)c1 + [H]	98.8
C-N	CCC[NH] + [c]1cccc(C2CC2)c1	99.9
C-H	[CH2]CCNc1cccc(C2CC2)c1 + [H]	101.4
C-H	CCCNc1cccc(C2[CH]C2)c1 + [H]	108.0
C-H	CCCNc1[c]c(C2CC2)ccc1 + [H]	111.8
C-C	CCCNc1c[c]ccc1 + [CH]1CC1	112.0
C-H	CCCNc1c[c]cc(C2CC2)c1 + [H]	112.1
C-H	CCCNc1[c]ccc(C2CC2)c1 + [H]	112.7
C-H	CCCNc1cc[c]c(C2CC2)c1 + [H]	113.1